**Computed bonds broken and formed (gas phase, 298.15 K, bond dissociation enthalpies in kJ/mol, ±2 kJ/mol)**

CSc1cscc1OC(C)=O + O -> CC(=O)OO + CSc1ccsc1; broken O-C in CSc1cscc1OC(C)=O 428.4, O-H in O 496.4; formed O-O in CC(=O)OO 191.6, C-H in CSc1ccsc1 484.5; ΔH 924.8 - 676.1 = 248.7 kJ/mol

CSc1cscc1S(C)(=O)=O + ClCl -> Cl + CSc1c(S(C)(=O)=O)csc1Cl; broken H-C in CSc1cscc1S(C)(=O)=O 496.3, Cl-Cl in ClCl 242.0; formed H-Cl in Cl 431.1, C-Cl in CSc1c(S(C)(=O)=O)csc1Cl 410.6; ΔH 738.3 - 841.7 = -103.4 kJ/mol

Cc1cscc1C(=O)O + Cl -> O=C(O)c1cscc1CCl + [H][H]; broken C-H in Cc1cscc1C(=O)O 380.4, Cl-H in Cl 431.1; formed C-Cl in O=C(O)c1cscc1CCl 304.4, H-H in [H][H] 435.4; ΔH 811.5 - 739.8 = 71.7 kJ/mol

Cc1cscc1CO + Cl -> Cc1cscc1C(O)Cl + [H][H]; broken C-H in Cc1cscc1CO 352.9, Cl-H in Cl 431.1; formed C-Cl in Cc1cscc1C(O)Cl 298.8, H-H in [H][H] 435.4; ΔH 784.0 - 734.2 = 49.8 kJ/mol

Cc1cscc1O + [H][H] -> Cc1ccsc1 + O; broken C-O in Cc1cscc1O 466.5, H-H in [H][H] 435.4; formed C-H in Cc1ccsc1 481.9, O-H in O 496.4; ΔH 901.9 - 978.3 = -76.4 kJ/mol